Calculated positions (Å), relaxed molecules. Atoms in the order of the SMILES, hydrogens last

**C=CC[C@H](NC(=C)C)C(=O)O**

Double bonds: C1=C2, C6=C7, C9=O10

Angles: C1–C2–C3 124°, C2–C3–C4 113°, C3–C4–N5 110°, C3–C4–C9 109°, N5–C4–C9 113°, C4–N5–C6 119°, N5–C6–C7 124°, N5–C6–C8 113°, C7–C6–C8 123°, C4–C9–O10 125°, C4–C9–O11 112°, O10–C9–O11 123°

C1: at (-1.668, -1.744, -2.201)
C2: at (-0.393, -1.521, -1.889)
C3: at (0.219, -1.897, -0.574)
C4: at (0.629, -0.675, 0.265)
N5: at (-0.511, 0.157, 0.514)
C6: at (-0.377, 1.269, 1.345)
C7: at (0.657, 1.473, 2.174)
C8: at (-1.536, 2.211, 1.255)
C9: at (1.747, 0.068, -0.455)
O10: at (1.593, 0.960, -1.245)
O11: at (2.957, -0.441, -0.147)
H12: at (-2.072, -1.453, -3.160)
H13: at (-2.338, -2.233, -1.505)
H14: at (0.249, -1.021, -2.606)
H15: at (1.106, -2.513, -0.733)
H16: at (-0.494, -2.474, 0.014)
H17: at (1.026, -1.035, 1.214)
H18: at (-1.051, 0.339, -0.320)
H19: at (1.508, 0.812, 2.232)
H20: at (0.649, 2.331, 2.827)
H21: at (-1.601, 2.634, 0.250)
H22: at (-2.470, 1.686, 1.456)
H23: at (-1.429, 3.024, 1.965)
H24: at (3.602, 0.047, -0.676)

**CC(=O)CCN(C)/C=C\c1ccc(Cl)cc1**

Double bonds: C2=O3, C8=C9
Aromatic bonds: C10:C11, C10:C16, C11:C12, C12:C13, C13:C15, C15:C16

Angles: C1–C2–O3 122°, C1–C2–C4 116°, O3–C2–C4 122°, C2–C4–C5 114°, C4–C5–N6 115°, C5–N6–C7 115°, C5–N6–C8 122°, C7–N6–C8 117°, N6–C8–C9 130°, C8–C9–C10 129°, C9–C10–C11 120°, C9–C10–C16 122°, C11–C10–C16 118°, C10–C11–C12 122°, C11–C12–C13 119°, C12–C13–Cl14 120°, C12–C13–C15 121°, Cl14–C13–C15 120°, C13–C15–C16 119°, C10–C16–C15 121°

C1: at (1.949, -1.835, 2.323)
C2: at (0.732, -0.956, 2.424)
O3: at (0.509, -0.278, 3.405)
C4: at (-0.203, -0.979, 1.237)
C5: at (-1.155, 0.206, 1.174)
N6: at (-0.508, 1.509, 1.107)
C7: at (-0.738, 2.377, 2.252)
C8: at (0.649, 1.723, 0.397)
C9: at (1.057, 1.193, -0.781)
C10: at (0.298, 0.380, -1.729)
C11: at (0.953, -0.573, -2.520)
C12: at (0.269, -1.333, -3.459)
C13: at (-1.096, -1.135, -3.624)
Cl14: at (-1.962, -2.080, -4.791)
C15: at (-1.771, -0.180, -2.878)
C16: at (-1.073, 0.571, -1.940)
H17: at (2.603, -1.444, 1.542)
H18: at (2.479, -1.855, 3.270)
H19: at (1.663, -2.845, 2.028)
H20: at (0.382, -1.073, 0.323)
H21: at (-0.794, -1.898, 1.310)
H22: at (-1.765, 0.212, 2.076)
H23: at (-1.828, 0.055, 0.327)
H24: at (-0.300, 1.972, 3.166)
H25: at (-0.319, 3.359, 2.047)
H26: at (-1.810, 2.501, 2.401)
H27: at (1.322, 2.428, 0.872)
H28: at (2.068, 1.446, -1.074)
H29: at (2.018, -0.722, -2.394)
H30: at (0.782, -2.070, -4.058)
H31: at (-2.827, -0.019, -3.042)
H32: at (-1.589, 1.344, -1.387)